**Enthalpies of homolysis, computed (gas phase, 298.15 K, machine-learned potential, ±0.5 kcal/mol)**

c1ccc(Cc2nc(C3CC3)co2)cc1

bond  radicals formed                                     enthalpy of homolysis (kcal/mol)
C-H   [CH](c1ccccc1)c1nc(C2CC2)co1 + hydrogen atom ([H])  79.5
C-C   phenyl radical ([c]1ccccc1) + [CH2]c1nc(C2CC2)co1   89.9
C-C   benzyl radical ([CH2]c1ccccc1) + [c]1nc(C2CC2)co1   99.8
C-H   c1ccc(Cc2nc([C]3CC3)co2)cc1 + hydrogen atom ([H])   100.8
C-H   [CH]1CC1c1coc(Cc2ccccc2)n1 + hydrogen atom ([H])    108.9
C-H   [c]1cccc(Cc2nc(C3CC3)co2)c1 + hydrogen atom ([H])   112.6
C-H   [c]1ccc(Cc2nc(C3CC3)co2)cc1 + hydrogen atom ([H])   112.9
C-H   [c]1ccccc1Cc1nc(C2CC2)co1 + hydrogen atom ([H])     113.2
C-C   [c]1coc(Cc2ccccc2)n1 + [CH]1CC1                     121.2
C-H   [c]1oc(Cc2ccccc2)nc1C1CC1 + hydrogen atom ([H])     121.4

c1ccc(Cc2ncco2)cc1

bond  radicals formed                              enthalpy of homolysis (kcal/mol)
C-H   [CH](c1ccccc1)c1ncco1 + hydrogen atom ([H])  80.1
C-C   phenyl radical ([c]1ccccc1) + [CH2]c1ncco1   90.5
C-C   benzyl radical ([CH2]c1ccccc1) + [c]1ncco1   100.2
C-H   [c]1cccc(Cc2ncco2)c1 + hydrogen atom ([H])   112.6
C-H   [c]1ccccc1Cc1ncco1 + hydrogen atom ([H])     112.8
C-H   [c]1ccc(Cc2ncco2)cc1 + hydrogen atom ([H])   112.9
C-H   [c]1coc(Cc2ccccc2)n1 + hydrogen atom ([H])   119.0
C-H   [c]1cnc(Cc2ccccc2)o1 + hydrogen atom ([H])   121.2

Brc1csc(Br)n1

bond  radicals formed                        enthalpy of homolysis (kcal/mol)
C-Br  Brc1cs[c]n1 + bromine atom ([Br])      78.7
C-Br  bromine atom ([Br]) + Brc1n[c]cs1      81.7
C-H   Brc1[c]sc(Br)n1 + hydrogen atom ([H])  119.8

Brc1csc(C2CC2)n1

bond  radicals formed                            enthalpy of homolysis (kcal/mol)
C-Br  bromine atom ([Br]) + [c]1csc(C2CC2)n1     82.2
C-H   Brc1csc([C]2CC2)n1 + hydrogen atom ([H])   98.3
C-H   Brc1csc(C2[CH]C2)n1 + hydrogen atom ([H])  109.0
C-C   Brc1cs[c]n1 + [CH]1CC1                     116.2
C-H   Brc1[c]sc(C2CC2)n1 + hydrogen atom ([H])   120.0

Brc1csc(Cc2ccccc2)n1

bond  radicals formed                                 enthalpy of homolysis (kcal/mol)
C-H   Brc1csc([CH]c2ccccc2)n1 + hydrogen atom ([H])   79.3
C-Br  bromine atom ([Br]) + [c]1csc(Cc2ccccc2)n1      81.8
C-C   [CH2]c1nc(Br)cs1 + phenyl radical ([c]1ccccc1)  89.5
C-C   Brc1cs[c]n1 + benzyl radical ([CH2]c1ccccc1)    93.0
C-H   Brc1csc(Cc2[c]cccc2)n1 + hydrogen atom ([H])    112.7
C-H   Brc1csc(Cc2c[c]ccc2)n1 + hydrogen atom ([H])    112.7
C-H   Brc1csc(Cc2cc[c]cc2)n1 + hydrogen atom ([H])    113.0
C-H   Brc1[c]sc(Cc2ccccc2)n1 + hydrogen atom ([H])    119.7

Brc1cscn1

bond  radicals formed                    enthalpy of homolysis (kcal/mol)
C-Br  bromine atom ([Br]) + [c]1cscn1    81.9
C-H   Brc1cs[c]n1 + hydrogen atom ([H])  112.4
C-H   Brc1[c]scn1 + hydrogen atom ([H])  120.2

Brc1nc(-c2ccccc2)cs1

bond  radicals formed                               enthalpy of homolysis (kcal/mol)
C-Br  bromine atom ([Br]) + [c]1nc(-c2ccccc2)cs1    78.4
C-H   Brc1nc(-c2[c]cccc2)cs1 + hydrogen atom ([H])  112.0
C-H   Brc1nc(-c2c[c]ccc2)cs1 + hydrogen atom ([H])  112.7
C-H   Brc1nc(-c2cc[c]cc2)cs1 + hydrogen atom ([H])  113.0
C-H   Brc1nc(-c2ccccc2)[c]s1 + hydrogen atom ([H])  117.7
C-C   Brc1n[c]cs1 + phenyl radical ([c]1ccccc1)     121.8

Brc1nc(C2CC2)cs1

bond  radicals formed                            enthalpy of homolysis (kcal/mol)
C-Br  bromine atom ([Br]) + [c]1nc(C2CC2)cs1     76.4
C-H   Brc1nc([C]2CC2)cs1 + hydrogen atom ([H])   98.4
C-H   Brc1nc(C2[CH]C2)cs1 + hydrogen atom ([H])  108.4
C-C   Brc1n[c]cs1 + [CH]1CC1                     115.6
C-H   Brc1nc(C2CC2)[c]s1 + hydrogen atom ([H])   116.5